**Computed enthalpies of homolysis of CC(C)C1NC1S(C)=O (isolated molecules, 298.15 K, ±2 kJ/mol)**

bond	radicals formed	enthalpy of homolysis (kJ/mol)
C-S	CC(C)C1NC1[S]=O + [CH3]	230
C-S	CC(C)C1[CH]N1 + C[S]=O	260
C-C	[CH3] + C[CH]C1NC1S(C)=O	364
C-H	C[C](C)C1NC1S(C)=O + [H]	399
C-C	C[CH]C + CS(=O)C1[CH]N1	402
N-H	CC(C)C1[N]C1S(C)=O + [H]	410
C-H	[CH2]S(=O)C1NC1C(C)C + [H]	428
C-H	[CH2]C(C)C1NC1S(C)=O + [H]	429
C-H	CC(C)C1N[C]1S(C)=O + [H]	432
C-H	CC(C)[C]1NC1S(C)=O + [H]	437